**Enthalpies of homolysis (calculated, isolated molecules, 298.15 K, from a machine-learned potential, ±0.5 kcal/mol)**

C=CC1CCC1NC(C)=O

bond: radicals formed; enthalpy of homolysis (kcal/mol)
C-H: [CH]=CC1CCC1NC(C)=O + hydrogen atom ([H]); 111.1
C-H: C=[C]C1CCC1NC(C)=O + hydrogen atom ([H]); 107.7
N-H: C=CC1CCC1[N]C(C)=O + hydrogen atom ([H]); 105.5
C-C: vinyl radical ([CH]=C) + CC(=O)NC1[CH]CC1; 102.6
C-H: C=CC1[CH]CC1NC(C)=O + hydrogen atom ([H]); 101.5
C-H: C=CC1C[CH]C1NC(C)=O + hydrogen atom ([H]); 101.2
C-N: C=CC1[CH]CC1 + CC([NH])=O; 98.8
C-H: [CH2]C(=O)NC1CCC1C=C + hydrogen atom ([H]); 98.4
C-N: C=CC1CCC1[NH] + acetyl radical (C[C]=O); 95.2
C-H: C=CC1CC[C]1NC(C)=O + hydrogen atom ([H]); 95.0
C-C: C=CC1CCC1N[C]=O + methyl radical ([CH3]); 88.1
C-H: C=C[C]1CCC1NC(C)=O + hydrogen atom ([H]); 85.3

C=CC1CCC1SC

C-H: [CH]=CC1CCC1SC + hydrogen atom ([H]); 111.3
C-H: C=[C]C1CCC1SC + hydrogen atom ([H]); 108.0
C-C: vinyl radical ([CH]=C) + CSC1[CH]CC1; 101.7
C-H: C=CC1C[CH]C1SC + hydrogen atom ([H]); 100.9
C-H: C=CC1[CH]CC1SC + hydrogen atom ([H]); 100.9
C-H: [CH2]SC1CCC1C=C + hydrogen atom ([H]); 93.7
C-H: C=CC1CC[C]1SC + hydrogen atom ([H]); 93.5
C-H: C=C[C]1CCC1SC + hydrogen atom ([H]); 84.2
C-S: C=CC1[CH]CC1 + C[S]; 75.6
C-S: C=CC1CCC1[S] + methyl radical ([CH3]); 73.2

C=CCC1CCC1CO

C-H: [CH]=CCC1CCC1CO + hydrogen atom ([H]); 110.4
C-H: C=[C]CC1CCC1CO + hydrogen atom ([H]); 107.0
O-H: C=CCC1CCC1C[O] + hydrogen atom ([H]); 104.2
C-H: C=CCC1[CH]CC1CO + hydrogen atom ([H]); 100.5
C-H: C=CCC1C[CH]C1CO + hydrogen atom ([H]); 100.4
C-C: vinyl radical ([CH]=C) + [CH2]C1CCC1CO; 99.5
C-H: C=CCC1CC[C]1CO + hydrogen atom ([H]); 99.0
C-H: C=CC[C]1CCC1CO + hydrogen atom ([H]); 98.6
C-H: C=CCC1CCC1[CH]O + hydrogen atom ([H]); 93.8
C-O: [CH2]C1CCC1CC=C + hydroxyl radical ([OH]); 93.2
C-C: C=CCC1[CH]CC1 + [CH2]O; 88.2
C-H: C=C[CH]C1CCC1CO + hydrogen atom ([H]); 85.1
C-C: allyl radical ([CH2]C=C) + OCC1[CH]CC1; 76.6

CC#CC1CCC1C#CC

C-C: [C]#CC + CC#CC1[CH]CC1; 126.9
C-C: methyl radical ([CH3]) + [C]#CC1CCC1C#CC; 125.3
C-H: CC#CC1[CH]CC1C#CC + hydrogen atom ([H]); 101.7
C-H: [CH2]C#CC1CCC1C#CC + hydrogen atom ([H]); 90.5
C-H: CC#C[C]1CCC1C#CC + hydrogen atom ([H]); 89.8